Calculated conformers (gas phase, atoms numbered as in the SMILES, hydrogens last, ±0.4 kJ/mol)

O=S(=O)(Nc1ccn[nH]1)[C@@H]1C[C@H]2CCSC[C@H]2C1

{"conformer": "1", "shape": "O1-S2-N4-C5 175°; S2-N4-C5-C6 -127°; O1-S2-C10-C11 65°; C11 on C12 axial; C18 on C17 equatorial", "delta_e_kj_per_mol": 0.0}
{"conformer": "2", "shape": "O1-S2-N4-C5 56°; S2-N4-C5-C6 126°; O1-S2-C10-C11 -180°; C11 on C12 axial; C18 on C17 equatorial", "delta_e_kj_per_mol": 0.8}
{"conformer": "3", "shape": "O1-S2-N4-C5 46°; S2-N4-C5-C6 132°; O1-S2-C10-C11 66°; C11 on C12 axial; C18 on C17 equatorial; hydrogen bond N9-H···O1 2.26 Å", "delta_e_kj_per_mol": 2.8}
{"conformer": "4", "shape": "O1-S2-N4-C5 57°; S2-N4-C5-C6 129°; O1-S2-C10-C11 -174°; hydrogen bond N9-H···O1 2.29 Å", "delta_e_kj_per_mol": 12.9}

O=C1CC[C@@H](Br)C[C@@H]1C(F)(F)F

{"conformer": "1", "shape": "C7-C8-C9-F10 57°", "delta_e_kj_per_mol": 0.0}
{"conformer": "2", "shape": "C7-C8-C9-F10 -62°", "delta_e_kj_per_mol": 4.9}
{"conformer": "3", "shape": "C7-C8-C9-F10 174°", "delta_e_kj_per_mol": 19.1}
{"conformer": "4", "shape": "C7-C8-C9-F10 171°", "delta_e_kj_per_mol": 21.0}

CC(=O)C[C@@H](O)[C@@H](O)F

{"conformer": "1", "shape": "C1-C2-C4-C5 -134°; C2-C4-C5-O6 -52°; C4-C5-O6-H16 32°; C4-C5-C7-O8 -165°; C5-C7-O8-H18 34°; hydrogen bond O6-H···O3 1.85 Å; hydrogen bond O8-H···O6 2.04 Å", "delta_e_kj_per_mol": 0.0}
{"conformer": "2", "shape": "C1-C2-C4-C5 174°; C2-C4-C5-O6 62°; C4-C5-O6-H16 -65°; C4-C5-C7-O8 -168°; C5-C7-O8-H18 38°; hydrogen bond O6-H···O3 2.08 Å; hydrogen bond O8-H···O6 2.07 Å", "delta_e_kj_per_mol": 1.1}
{"conformer": "3", "shape": "C1-C2-C4-C5 152°; C2-C4-C5-O6 -56°; C4-C5-O6-H16 93°; C4-C5-C7-O8 -78°; C5-C7-O8-H18 46°; hydrogen bond O6-H···O8 2.27 Å; hydrogen bond O8-H···O3 1.75 Å", "delta_e_kj_per_mol": 3.8}
{"conformer": "4", "shape": "C1-C2-C4-C5 -168°; C2-C4-C5-O6 154°; C4-C5-O6-H16 176°; C4-C5-C7-O8 57°; C5-C7-O8-H18 25°; hydrogen bond O8-H···O3 1.96 Å", "delta_e_kj_per_mol": 5.7}
{"conformer": "5", "shape": "C1-C2-C4-C5 178°; C2-C4-C5-O6 170°; C4-C5-O6-H16 59°; C4-C5-C7-O8 -175°; C5-C7-O8-H18 36°; hydrogen bond O8-H···O6 2.18 Å", "delta_e_kj_per_mol": 8.1}

CC(=O)C[C@@H](O)[C@H](O)F

{"conformer": "1", "shape": "C1-C2-C4-C5 174°; C2-C4-C5-O6 60°; C4-C5-O6-H16 -62°; C4-C5-C7-O8 -75°; C5-C7-O8-H18 -41°; hydrogen bond O6-H···O3 2.04 Å; hydrogen bond O8-H···O6 2.08 Å", "delta_e_kj_per_mol": 0.0}
{"conformer": "2", "shape": "C1-C2-C4-C5 177°; C2-C4-C5-O6 172°; C4-C5-O6-H16 -172°; C4-C5-C7-O8 -64°; C5-C7-O8-H18 -41°; hydrogen bond O8-H···O6 2.23 Å", "delta_e_kj_per_mol": 2.4}
{"conformer": "3", "shape": "C1-C2-C4-C5 -154°; C2-C4-C5-O6 160°; C4-C5-O6-H16 72°; C4-C5-C7-O8 69°; C5-C7-O8-H18 -26°; hydrogen bond O8-H···O3 1.75 Å", "delta_e_kj_per_mol": 3.6}
{"conformer": "4", "shape": "C1-C2-C4-C5 -119°; C2-C4-C5-O6 67°; C4-C5-O6-H16 -166°; C4-C5-C7-O8 -66°; C5-C7-O8-H18 -40°; hydrogen bond O8-H···O6 2.22 Å", "delta_e_kj_per_mol": 5.3}
{"conformer": "5", "shape": "C1-C2-C4-C5 -166°; C2-C4-C5-O6 -57°; C4-C5-O6-H16 52°; C4-C5-C7-O8 -167°; C5-C7-O8-H18 9°; hydrogen bond O6-H···O3 1.97 Å; hydrogen bond O8-H···O6 2.12 Å", "delta_e_kj_per_mol": 8.9}

CC(C)[C@@H](CO)CF

{"conformer": "1", "shape": "C1-C2-C4-C5 52°; C2-C4-C5-O6 55°; C4-C5-O6-H19 168°; C2-C4-C7-F8 177°", "delta_e_kj_per_mol": 0.0}
{"conformer": "2", "shape": "C1-C2-C4-C5 64°; C2-C4-C5-O6 -176°; C4-C5-O6-H19 -178°; C2-C4-C7-F8 -55°", "delta_e_kj_per_mol": 0.7}
{"conformer": "3", "shape": "C1-C2-C4-C5 -167°; C2-C4-C5-O6 -172°; C4-C5-O6-H19 72°; C2-C4-C7-F8 -55°", "delta_e_kj_per_mol": 2.5}
{"conformer": "4", "shape": "C1-C2-C4-C5 -75°; C2-C4-C5-O6 -63°; C4-C5-O6-H19 -71°; C2-C4-C7-F8 166°", "delta_e_kj_per_mol": 3.9}
{"conformer": "5", "shape": "C1-C2-C4-C5 153°; C2-C4-C5-O6 -177°; C4-C5-O6-H19 179°; C2-C4-C7-F8 56°", "delta_e_kj_per_mol": 5.7}

NCc1cccc(S[C@@H](O)NO)c1

{"conformer": "1", "shape": "H14-N1-C2-C3 66°; N1-C2-C3-C4 -124°; C6-C7-S8-C9 84°; C7-S8-C9-O10 -61°; S8-C9-O10-H22 169°; hydrogen bond O10-H···O12 2.12 Å", "delta_e_kj_per_mol": 0.0}
{"conformer": "2", "shape": "H14-N1-C2-C3 -58°; N1-C2-C3-C4 84°; C6-C7-S8-C9 144°; C7-S8-C9-O10 85°; S8-C9-O10-H22 45°", "delta_e_kj_per_mol": 1.2}
{"conformer": "3", "shape": "H14-N1-C2-C3 -60°; N1-C2-C3-C4 -103°; C6-C7-S8-C9 130°; C7-S8-C9-O10 84°; S8-C9-O10-H22 48°", "delta_e_kj_per_mol": 1.3}
{"conformer": "4", "shape": "H14-N1-C2-C3 66°; N1-C2-C3-C4 -145°; C6-C7-S8-C9 80°; C7-S8-C9-O10 77°; S8-C9-O10-H22 41°", "delta_e_kj_per_mol": 2.3}
{"conformer": "5", "shape": "H14-N1-C2-C3 175°; N1-C2-C3-C4 138°; C6-C7-S8-C9 -113°; C7-S8-C9-O10 78°; S8-C9-O10-H22 43°", "delta_e_kj_per_mol": 2.9}